**Calculated geometry and vibrations of NC(=O)c1cccc(/N=N/[C@@]2(C=O)CCC[C@@H]3COC[C@H]32)c1, C16H19N3O3 (gas phase, Å, at the energy minimum)**

41
C16H19N3O3
N -4.3762 -1.5938 -0.1796
C -4.5311 -1.0969 1.0811
O -5.6259 -0.8607 1.5539
C -3.2711 -0.8302 1.8476
C -3.3877 -0.6596 3.2307
C -2.2637 -0.4074 4.0016
C -1.0140 -0.3114 3.3961
C -0.9014 -0.4736 2.0215
N 0.4180 -0.3406 1.4907
N 0.5104 -0.5507 0.2643
C 1.8885 -0.3606 -0.2143
C 2.8916 -0.6752 0.8854
O 3.8887 -0.0301 1.0888
C 2.1253 -1.3579 -1.3667
C 1.2714 -1.0624 -2.6016
C 1.4366 0.3759 -3.0958
C 1.1404 1.3214 -1.9490
C 1.3848 2.8059 -2.1273
O 1.5226 3.3256 -0.8031
C 1.8197 2.2603 0.1121
C 2.0670 1.0473 -0.7695
C -2.0270 -0.7316 1.2389
H -3.5198 -2.0382 -0.4497
H -5.2185 -1.8807 -0.6452
H -4.3716 -0.7233 3.6720
H -2.3574 -0.2803 5.0701
H -0.1210 -0.1072 3.9697
H 2.6794 -1.5954 1.4567
H 1.9283 -2.3708 -1.0087
H 3.1846 -1.3073 -1.6309
H 0.2216 -1.2342 -2.3569
H 1.5373 -1.7691 -3.3885
H 2.4622 0.5380 -3.4417
H 0.7754 0.5574 -3.9445
H 0.1058 1.1777 -1.6203
H 0.5666 3.3331 -2.6149
H 2.3061 2.9786 -2.6958
H 0.9669 2.1158 0.7797
H 2.6901 2.5322 0.7049
H 3.0994 1.0965 -1.1311
H -1.9022 -0.8165 0.1692

Frequencies (harmonic, cm-1): 10, 34, 46, 51, 71, 85, 99, 107, 145, 153, 165, 195, 232, 254, 271, 300, 318, 336, 350, 366, 374, 396, 417, 446, 464, 479, 508, 543, 556, 565, 595, 626, 630, 654, 698, 704, 754, 766, 824, 835, 863, 876, 892, 919, 929, 932, 945, 959, 962, 979, 1010, 1013, 1017, 1039, 1065, 1086, 1089, 1093, 1110, 1118, 1129, 1148, 1162, 1171, 1176, 1187, 1202, 1220, 1227, 1249, 1276, 1299, 1312, 1316, 1330, 1345, 1348, 1368, 1370, 1379, 1384, 1388, 1413, 1415, 1426, 1461, 1486, 1492, 1502, 1517, 1529, 1538, 1555, 1627, 1637, 1651, 1760, 1780, 2944, 2994, 3016, 3022, 3031, 3033, 3041, 3043, 3078, 3078, 3093, 3097, 3113, 3196, 3206, 3208, 3218, 3602, 3735
Zero-point energy: 9.165 eV
Entropy at 298.15 K (vibrations below 60 cm^-1 counted as 60): 607.1 J/(mol K)
Rotational constants (GHz): 0.446, 0.162, 0.147